Proton affinities of Nc1cccnc1Cc1ccccc1, calculated (isolated molecules, 298.15 K, machine-learned potential, ±2 kJ/mol):

ion formed: atom | proton affinity (kJ/mol)
Nc1ccc[nH+]c1Cc1ccccc1: N | 984
[NH3+]c1cccnc1Cc1ccccc1: N | 892